# Conformers (calculated, gas phase, atoms numbered as in the SMILES, hydrogens last, ±0.004 eV)

## O/N=C/[C@@H]1CC[C@H]2CC[C@@H](/C=N/c3csnn3)C[C@H]2C1

{"conformer": "1", "shape": "H21-O1-N2-C3 180°; N2-C3-C4-C5 -120°; C9-C10-C11-N12 113°; C11-N12-C13-C14 -163°", "relative_energy_ev": 0.000}
{"conformer": "2", "shape": "H21-O1-N2-C3 -180°; N2-C3-C4-C5 121°; C9-C10-C11-N12 112°; C11-N12-C13-C14 -174°", "relative_energy_ev": 0.013}
{"conformer": "3", "shape": "H21-O1-N2-C3 -180°; N2-C3-C4-C5 120°; C9-C10-C11-N12 112°; C11-N12-C13-C14 176°", "relative_energy_ev": 0.013}
{"conformer": "4", "shape": "H21-O1-N2-C3 180°; N2-C3-C4-C5 -120°; C9-C10-C11-N12 -126°; C11-N12-C13-C14 170°", "relative_energy_ev": 0.022}
{"conformer": "5", "shape": "H21-O1-N2-C3 -180°; N2-C3-C4-C5 121°; C9-C10-C11-N12 1°; C11-N12-C13-C14 167°", "relative_energy_ev": 0.022}

## O/N=C/[C@@H]1CC[C@@H]2CCCO[C@@H]2C1

{"conformer": "1", "shape": "H14-O1-N2-C3 180°; N2-C3-C4-C5 3°; C3 on C4 equatorial; C8 on C7 axial; O11 on C12 equatorial; C6 on C7 equatorial; C13 on C12 axial", "relative_energy_ev": 0.000}
{"conformer": "2", "shape": "H14-O1-N2-C3 -180°; N2-C3-C4-C5 119°; C3 on C4 equatorial; C8 on C7 axial; O11 on C12 equatorial; C6 on C7 equatorial; C13 on C12 axial", "relative_energy_ev": 0.002}
{"conformer": "3", "shape": "H14-O1-N2-C3 179°; N2-C3-C4-C5 -119°", "relative_energy_ev": 0.175}
{"conformer": "4", "shape": "H14-O1-N2-C3 180°; N2-C3-C4-C5 1°", "relative_energy_ev": 0.185}
{"conformer": "5", "shape": "H14-O1-N2-C3 -180°; N2-C3-C4-C5 122°", "relative_energy_ev": 0.197}

## O/N=C/[C@@H]1CC[C@H]2CCCO[C@@H]2C1

{"conformer": "1", "shape": "H14-O1-N2-C3 180°; N2-C3-C4-C5 -117°; C3 on C4 equatorial; C8 on C7 equatorial; O11 on C12 equatorial; C6 on C7 equatorial; C13 on C12 equatorial", "relative_energy_ev": 0.000}
{"conformer": "2", "shape": "H14-O1-N2-C3 -180°; N2-C3-C4-C5 2°; C3 on C4 equatorial; C8 on C7 equatorial; O11 on C12 equatorial; C6 on C7 equatorial; C13 on C12 equatorial", "relative_energy_ev": 0.015}
{"conformer": "3", "shape": "H14-O1-N2-C3 180°; N2-C3-C4-C5 121°; C3 on C4 equatorial; C8 on C7 equatorial; O11 on C12 equatorial; C6 on C7 equatorial; C13 on C12 equatorial", "relative_energy_ev": 0.022}

## O/N=C/[C@@H]1CC[C@H]2CCCO[C@H]2C1

{"conformer": "1", "shape": "H14-O1-N2-C3 -180°; N2-C3-C4-C5 131°", "relative_energy_ev": 0.000}
{"conformer": "2", "shape": "H14-O1-N2-C3 179°; N2-C3-C4-C5 -3°", "relative_energy_ev": 0.021}
{"conformer": "3", "shape": "H14-O1-N2-C3 -179°; N2-C3-C4-C5 128°", "relative_energy_ev": 0.034}
{"conformer": "4", "shape": "H14-O1-N2-C3 -180°; N2-C3-C4-C5 -10°", "relative_energy_ev": 0.044}
{"conformer": "5", "shape": "H14-O1-N2-C3 -180°; N2-C3-C4-C5 -115°", "relative_energy_ev": 0.057}

## O/N=C\[C@@H]1CC[C@@H]2CCCO[C@H]2C1

{"conformer": "1", "shape": "H14-O1-N2-C3 -178°; N2-C3-C4-C5 -76°; C3 on C4 axial; C8 on C7 equatorial; O11 on C12 equatorial; C6 on C7 equatorial; C13 on C12 equatorial", "relative_energy_ev": 0.000}
{"conformer": "2", "shape": "H14-O1-N2-C3 179°; N2-C3-C4-C5 -160°; C3 on C4 axial; C8 on C7 equatorial; O11 on C12 equatorial; C6 on C7 equatorial; C13 on C12 equatorial", "relative_energy_ev": 0.002}
{"conformer": "3", "shape": "H14-O1-N2-C3 -180°; N2-C3-C4-C5 -117°; C3 on C4 axial; C8 on C7 equatorial; O11 on C12 equatorial; C6 on C7 equatorial; C13 on C12 equatorial", "relative_energy_ev": 0.045}

## O/N=C/[C@@H]1CC[C@@H]2CCCO[C@@H]2CC[C@H]1CCc1ccccc1

{"conformer": "1", "shape": "H24-O1-N2-C3 179°; N2-C3-C4-C5 22°; C14-C15-C16-C17 80°; C15-C16-C17-C18 -63°; C16-C17-C18-C19 113°; C6 on C7 axial; C13 on C12 equatorial", "relative_energy_ev": 0.000}
{"conformer": "2", "shape": "H24-O1-N2-C3 -179°; N2-C3-C4-C5 -120°; C14-C15-C16-C17 -63°; C15-C16-C17-C18 -58°; C16-C17-C18-C19 115°; C6 on C7 equatorial; C13 on C12 axial", "relative_energy_ev": 0.021}
{"conformer": "3", "shape": "H24-O1-N2-C3 179°; N2-C3-C4-C5 52°; C14-C15-C16-C17 61°; C15-C16-C17-C18 174°; C16-C17-C18-C19 103°; C6 on C7 axial; C13 on C12 equatorial", "relative_energy_ev": 0.081}
{"conformer": "4", "shape": "H24-O1-N2-C3 -179°; N2-C3-C4-C5 -113°; C14-C15-C16-C17 -76°; C15-C16-C17-C18 -59°; C16-C17-C18-C19 110°", "relative_energy_ev": 0.158}
{"conformer": "5", "shape": "H24-O1-N2-C3 -179°; N2-C3-C4-C5 -116°; C14-C15-C16-C17 65°; C15-C16-C17-C18 -178°; C16-C17-C18-C19 -84°", "relative_energy_ev": 0.185}